**Bonds broken and formed (computed, isolated molecules, 298.15 K, bond dissociation enthalpies in kJ/mol, ±2 kJ/mol)**

NCNC(=O)c1cccc(F)c1 + ammonia (N) -> Nc1cccc(F)c1 + NCNC=O: ΔH 39.6 kJ/mol
  broken: C-C in NCNC(=O)c1cccc(F)c1 422.1, N-H in ammonia (N) 448.6
  formed: C-N in Nc1cccc(F)c1 437.7, C-H in NCNC=O 393.4

NCNC(=O)c1cccc(O)c1 + bromine (BrBr) -> O=C(NCBr)c1cccc(O)c1 + NBr: ΔH 53.6 kJ/mol
  broken: C-N in NCNC(=O)c1cccc(O)c1 345.6, Br-Br in bromine (BrBr) 192.5
  formed: C-Br in O=C(NCBr)c1cccc(O)c1 266.7, N-Br in NBr 217.8

NCc1cccc(C(=O)NCBr)c1 + hydrogen fluoride (F) -> O=C(NCBr)c1cccc(F)c1 + methylamine (CN): ΔH 57.3 kJ/mol
  broken: C-C in NCc1cccc(C(=O)NCBr)c1 403.1, F-H in hydrogen fluoride (F) 570.3
  formed: C-F in O=C(NCBr)c1cccc(F)c1 528.3, C-H in methylamine (CN) 387.8